## Calculated isomers (gas phase, 298.15 K)

### C17H15FN2 (±0.9 kcal/mol)

isomer: ΔH relative to the lowest isomer listed (kcal/mol)
- C[C@H](c1ncccc1CF)c1nccc2ccccc12: 0.0
- Fc1c(CCCc2ccccc2)ccc2cncnc12: 0.2

### C12H10N2O (±0.2 kcal/mol)

- N#Cc1ccc(/C=C/C=N/[C@H]2CO2)cc1: 0.0
- N#Cc1ccc(/C=C\C=N\[C@H]2CO2)cc1: 3.1
- N#Cc1ccc(/C=C/C=N\[C@H]2CO2)cc1: 3.7
- N#Cc1ccc(/C=C\C=N/[C@H]2CO2)cc1: 7.3

### C9H12N2O3S (±0.7 kcal/mol)

- Cc1ccc(NC(=O)NS(C)(=O)=O)cc1: 0.0
- NC(=O)CNS(=O)(=O)Cc1ccccc1: 5.8
- NC(=O)CS(=O)(=O)NCc1ccccc1: 7.2
- CS(=O)(=O)[C@H](N)NC(=O)c1ccccc1: 10.4
- C[S@](=O)[C@@H](Nc1ccc(N)cc1)C(=O)O: 18.0
- CS(=O)(=O)COC(=N)Cc1ccncc1: 35.8

### C12H16O2 (±0.2 kcal/mol)

- CC/C=C(\O)Cc1ccc(OC)cc1: 0.0
- CC/C=C(/O)Cc1ccc(OC)cc1: 1.6

### C7H14O2Si (±0.2 kcal/mol)

- CC(C)CC(=O)/C=C(\O)[SiH3]: 0.0
- CC(C)CC(=O)/C=C(/O)[SiH3]: 3.6

### C6H10BNO2 (±0.2 kcal/mol)

- C#CC/C(CB(O)O)=N\C: 0.0
- C#CC/C(CB(O)O)=N/C: 2.0

### C7H9NOS (±0.5 kcal/mol)

- CCc1ccc(C(N)=O)s1: 0.0
- CSc1cncc(CO)c1: 23.1
- COc1ccncc1SC: 27.8
- COc1cncc(SC)c1: 29.9
- CN(C)c1cscc1C=O: 34.0
- C=C(C)c1cc(SC)no1: 54.5
- C=C(C)c1cc(SC)on1: 56.6
- Sc1cc(C2CCC2)no1: 65.3

### C5H9F3OSi (±0.5 kcal/mol)

- C=CCC[SiH2]OC(F)(F)F: 0.0
- C=CCCO[SiH2]C(F)(F)F: 20.3